Calculated effects of one substituent (gas phase, 298.15 K, ±2 kJ/mol)

**Bond dissociation enthalpy**

| substituent | molecule | product | bond dissociation enthalpy (kJ/mol) |
| --- | --- | --- | --- |
| cyclopropyl | Clc1cncc(C2CC2)c1 | Clc1[c]ncc(C2CC2)c1 + [H] | 453.5 |
| aminomethyl | NCc1cncc(Cl)c1 | NCc1cn[c]c(Cl)c1 + [H] | 454.4 |
| methyl | Cc1cncc(Cl)c1 | Cc1cn[c]c(Cl)c1 + [H] | 454.4 |
| isopropyl | CC(C)c1cncc(Cl)c1 | CC(C)c1cn[c]c(Cl)c1 + [H] | 454.4 |
| benzyl | Clc1cncc(Cc2ccccc2)c1 | Clc1[c]ncc(Cc2ccccc2)c1 + [H] | 454.5 |
| ethyl | CCc1cncc(Cl)c1 | CCc1cn[c]c(Cl)c1 + [H] | 454.6 |
| hydroxymethyl | OCc1cncc(Cl)c1 | OCc1cn[c]c(Cl)c1 + [H] | 454.7 |
| acetyl | CC(=O)c1cncc(Cl)c1 | CC(=O)c1cn[c]c(Cl)c1 + [H] | 455.4 |
| ethynyl | C#Cc1cncc(Cl)c1 | C#Cc1cn[c]c(Cl)c1 + [H] | 456.0 |
| methylsulfonyl | CS(=O)(=O)c1cncc(Cl)c1 | CS(=O)(=O)c1cn[c]c(Cl)c1 + [H] | 456.3 |
| cyano | N#Cc1cncc(Cl)c1 | N#Cc1cn[c]c(Cl)c1 + [H] | 457.1 |
| acetoxy | CC(=O)Oc1cncc(Cl)c1 | CC(=O)Oc1cn[c]c(Cl)c1 + [H] | 457.4 |
| bromo | Clc1cncc(Br)c1 | Clc1[c]ncc(Br)c1 + [H] | 457.4 |
| methoxy | COc1cncc(Cl)c1 | COc1cn[c]c(Cl)c1 + [H] | 457.8 |
| chloro | Clc1cncc(Cl)c1 | Clc1[c]ncc(Cl)c1 + [H] | 457.8 |
| nitro | O=[N+]([O-])c1cncc(Cl)c1 | O=[N+]([O-])c1cn[c]c(Cl)c1 + [H] | 458.3 |
| amino | Nc1cncc(Cl)c1 | Nc1cn[c]c(Cl)c1 + [H] | 458.6 |
| fluoro | Fc1cncc(Cl)c1 | Fc1cn[c]c(Cl)c1 + [H] | 458.9 |
| hydroxy | Oc1cncc(Cl)c1 | Oc1cn[c]c(Cl)c1 + [H] | 459.0 |
| acetamido | CC(=O)Nc1cncc(Cl)c1 | CC(=O)Nc1cn[c]c(Cl)c1 + [H] | 459.2 |

| substituent | molecule | product | bond dissociation enthalpy (kJ/mol) |
| --- | --- | --- | --- |
| tert-butyl | CC(C)(C)c1ccnc(C(F)(F)F)c1 | CC(C)(C)c1[c]c(C(F)(F)F)ncc1 + [H] | 470.3 |
| dimethylamino | CN(C)c1ccnc(C(F)(F)F)c1 | CN(C)c1[c]c(C(F)(F)F)ncc1 + [H] | 473.0 |
| acetyl | CC(=O)c1ccnc(C(F)(F)F)c1 | CC(=O)c1[c]c(C(F)(F)F)ncc1 + [H] | 474.8 |
| cyclopropyl | FC(F)(F)c1cc(C2CC2)ccn1 | FC(F)(F)c1[c]c(C2CC2)ccn1 + [H] | 475.5 |
| methylthio | CSc1ccnc(C(F)(F)F)c1 | CSc1[c]c(C(F)(F)F)ncc1 + [H] | 476.0 |
| vinyl | C=Cc1ccnc(C(F)(F)F)c1 | C=Cc1[c]c(C(F)(F)F)ncc1 + [H] | 476.4 |
| aminomethyl | NCc1ccnc(C(F)(F)F)c1 | NCc1[c]c(C(F)(F)F)ncc1 + [H] | 477.7 |
| phenyl | FC(F)(F)c1cc(-c2ccccc2)ccn1 | FC(F)(F)c1[c]c(-c2ccccc2)ccn1 + [H] | 477.7 |
| ethyl | CCc1ccnc(C(F)(F)F)c1 | CCc1[c]c(C(F)(F)F)ncc1 + [H] | 478.0 |
| methyl | Cc1ccnc(C(F)(F)F)c1 | Cc1[c]c(C(F)(F)F)ncc1 + [H] | 478.0 |
| benzyl | FC(F)(F)c1cc(Cc2ccccc2)ccn1 | FC(F)(F)c1[c]c(Cc2ccccc2)ccn1 + [H] | 478.4 |
| H | 2-trifluoromethylpyridine, FC(F)(F)c1ccccn1 | FC(F)(F)c1[c]cccn1 + [H] | 478.8 |
| acetamido | CC(=O)Nc1ccnc(C(F)(F)F)c1 | CC(=O)Nc1[c]c(C(F)(F)F)ncc1 + [H] | 479.3 |
| acetoxy | CC(=O)Oc1ccnc(C(F)(F)F)c1 | CC(=O)Oc1[c]c(C(F)(F)F)ncc1 + [H] | 480.7 |
| amino | Nc1ccnc(C(F)(F)F)c1 | Nc1[c]c(C(F)(F)F)ncc1 + [H] | 480.9 |
| hydroxy | Oc1ccnc(C(F)(F)F)c1 | Oc1[c]c(C(F)(F)F)ncc1 + [H] | 481.4 |
| formyl | O=Cc1ccnc(C(F)(F)F)c1 | O=Cc1[c]c(C(F)(F)F)ncc1 + [H] | 481.5 |
| methoxycarbonyl | COC(=O)c1ccnc(C(F)(F)F)c1 | COC(=O)c1[c]c(C(F)(F)F)ncc1 + [H] | 483.6 |
| carboxy | O=C(O)c1ccnc(C(F)(F)F)c1 | O=C(O)c1[c]c(C(F)(F)F)ncc1 + [H] | 483.7 |
| bromo | FC(F)(F)c1cc(Br)ccn1 | FC(F)(F)c1[c]c(Br)ccn1 + [H] | 484.4 |

**Deprotonation enthalpy**

| substituent | molecule | product | deprotonation enthalpy (kJ/mol) |
| --- | --- | --- | --- |
| nitro | CCC(C)C[N+](=O)[O-] | CCC(C)[CH-][N+](=O)[O-] | 1487.3 |
| formyl | CCC(C)CC=O | CCC(C)[CH-]C=O | 1515.2 |
| acetyl | CCC(C)CC(C)=O | CCC(C)[CH-]C(C)=O | 1525.4 |
| methylsulfonyl | CCC(C)CS(C)(=O)=O | CCC(C)[CH-]S(C)(=O)=O | 1532.7 |
| carboxy | CCC(C)CC(=O)O | CCC(C)[CH-]C(=O)O | 1535.8 |
| methoxycarbonyl | CCC(C)CC(=O)OC | CCC(C)[CH-]C(=O)OC | 1551.3 |
| cyano | CCC(C)CC#N | CCC(C)[CH-]C#N | 1564.2 |
| carbamoyl | CCC(C)CC(N)=O | CCC(C)[CH-]C(N)=O | 1564.5 |